## Computed conformers (isolated molecules, atoms numbered as in the SMILES, hydrogens last, ±0.1 kcal/mol)

### C[C@H]1CC[C@]2(CCC[C@@H]3NCCCC[C@@H]3C(C)(C)C)CCO[C@H]12

| conformer | shape | relative energy (kcal/mol) |
| --- | --- | --- |
| 1 | C4-C5-C6-C7 -70°; C5-C6-C7-C8 -176°; C6-C7-C8-C9 -172°; C7-C8-C9-N10 -52°; C14-C15-C16-C17 68° | 0.00 |
| 2 | C4-C5-C6-C7 -64°; C5-C6-C7-C8 179°; C6-C7-C8-C9 -171°; C7-C8-C9-N10 -55°; C14-C15-C16-C17 -50° | 0.71 |
| 3 | C4-C5-C6-C7 55°; C5-C6-C7-C8 -178°; C6-C7-C8-C9 -176°; C7-C8-C9-N10 -59°; C14-C15-C16-C17 -77° | 1.35 |
| 4 | C4-C5-C6-C7 58°; C5-C6-C7-C8 180°; C6-C7-C8-C9 -173°; C7-C8-C9-N10 -52°; C14-C15-C16-C17 68° | 1.98 |
| 5 | C4-C5-C6-C7 175°; C5-C6-C7-C8 -174°; C6-C7-C8-C9 -178°; C7-C8-C9-N10 -64°; C14-C15-C16-C17 44° | 2.03 |

### C[C@H]1CC[C@@]2(CCC[C@@H]3NCCCC[C@H]3C(C)(C)C)CCO[C@H]12

| conformer | shape | relative energy (kcal/mol) |
| --- | --- | --- |
| 1 | C4-C5-C6-C7 82°; C5-C6-C7-C8 -170°; C6-C7-C8-C9 -172°; C7-C8-C9-N10 62°; C14-C15-C16-C17 -42° | 0.00 |
| 2 | C4-C5-C6-C7 69°; C5-C6-C7-C8 172°; C6-C7-C8-C9 177°; C7-C8-C9-N10 -164°; C14-C15-C16-C17 -157° | 1.46 |
| 3 | C4-C5-C6-C7 -169°; C5-C6-C7-C8 -177°; C6-C7-C8-C9 172°; C7-C8-C9-N10 -71°; C14-C15-C16-C17 64° | 2.79 |
| 4 | C4-C5-C6-C7 79°; C5-C6-C7-C8 -166°; C6-C7-C8-C9 63°; C7-C8-C9-N10 -88°; C14-C15-C16-C17 -176° | 3.04 |
| 5 | C4-C5-C6-C7 51°; C5-C6-C7-C8 57°; C6-C7-C8-C9 177°; C7-C8-C9-N10 -67°; C14-C15-C16-C17 -56° | 3.30 |

### O=C(O)C(=O)c1ncsn1

| conformer | shape | relative energy (kcal/mol) |
| --- | --- | --- |
| 1 | O1-C2-O3-H11 0°; O1-C2-C4-O5 -103°; C2-C4-C6-N7 -169° | 0.00 |
| 2 | O1-C2-O3-H11 -180°; O1-C2-C4-O5 179°; C2-C4-C6-N7 -180°; hydrogen bond O3-H···O5 1.97 Å | 0.30 |
| 3 | O1-C2-O3-H11 0°; O1-C2-C4-O5 -110°; C2-C4-C6-N7 20° | 0.34 |
| 4 | O1-C2-O3-H11 -180°; O1-C2-C4-O5 0°; C2-C4-C6-N7 0°; hydrogen bond O3-H···N7 1.78 Å | 0.94 |
| 5 | O1-C2-O3-H11 -180°; O1-C2-C4-O5 180°; C2-C4-C6-N7 -1°; hydrogen bond O3-H···O5 1.96 Å | 1.15 |

### CN(C)[C@]1(C(F)(F)F)CC[C@H]2S[C@H](OC(F)(F)F)C[C@@H]2C1

| conformer | shape | relative energy (kcal/mol) |
| --- | --- | --- |
| 1 | C1-N2-C4-C5 69°; N2-C4-C5-F6 -57°; S12-C13-O14-C15 89°; C13-O14-C15-F16 -55°; N2 on C4 equatorial; C5 on C4 axial; S12 on C11 equatorial; C19 on C20 equatorial | 0.00 |
| 2 | C1-N2-C4-C5 69°; N2-C4-C5-F6 -176°; S12-C13-O14-C15 141°; C13-O14-C15-F16 176°; N2 on C4 equatorial; C5 on C4 axial; S12 on C11 equatorial; C19 on C20 equatorial | 0.90 |
| 3 | C1-N2-C4-C5 -55°; N2-C4-C5-F6 66°; S12-C13-O14-C15 89°; C13-O14-C15-F16 -175° | 2.48 |
| 4 | C1-N2-C4-C5 -48°; N2-C4-C5-F6 -44°; S12-C13-O14-C15 89°; C13-O14-C15-F16 -175°; N2 on C4 equatorial; C5 on C4 axial; S12 on C11 equatorial; C19 on C20 equatorial | 3.20 |
| 5 | C1-N2-C4-C5 69°; N2-C4-C5-F6 -57°; S12-C13-O14-C15 -40°; C13-O14-C15-F16 83°; N2 on C4 equatorial; C5 on C4 axial; S12 on C11 equatorial; C19 on C20 equatorial | 3.20 |

### CN(C)[C@]1(C(F)(F)F)CC[C@H]2S[C@@H](OC(F)(F)F)C[C@H]2C1

| conformer | shape | relative energy (kcal/mol) |
| --- | --- | --- |
| 1 | C1-N2-C4-C5 -68°; N2-C4-C5-F6 -60°; S12-C13-O14-C15 -91°; C13-O14-C15-F16 174°; N2 on C4 axial; C5 on C4 equatorial; S12 on C11 axial; C19 on C20 equatorial | 0.00 |
| 2 | C1-N2-C4-C5 66°; N2-C4-C5-F6 180°; S12-C13-O14-C15 -139°; C13-O14-C15-F16 -57°; N2 on C4 axial; C5 on C4 equatorial; S12 on C11 axial; C19 on C20 equatorial | 0.56 |
| 3 | C1-N2-C4-C5 73°; N2-C4-C5-F6 69°; S12-C13-O14-C15 -93°; C13-O14-C15-F16 175° | 4.17 |
| 4 | C1-N2-C4-C5 71°; N2-C4-C5-F6 68°; S12-C13-O14-C15 -138°; C13-O14-C15-F16 -178° | 4.70 |

### CN(C)[C@]1(C(F)(F)F)CC[C@H]2S[C@@H](OC(F)(F)F)C[C@@H]2C1

| conformer | shape | relative energy (kcal/mol) |
| --- | --- | --- |
| 1 | C1-N2-C4-C5 70°; N2-C4-C5-F6 64°; S12-C13-O14-C15 -91°; C13-O14-C15-F16 -67°; N2 on C4 equatorial; C5 on C4 axial; S12 on C11 equatorial; C19 on C20 equatorial | 0.00 |
| 2 | C1-N2-C4-C5 -64°; N2-C4-C5-F6 -176°; S12-C13-O14-C15 -139°; C13-O14-C15-F16 -177°; N2 on C4 equatorial; C5 on C4 axial; S12 on C11 equatorial; C19 on C20 equatorial | 0.50 |
| 3 | C1-N2-C4-C5 76°; N2-C4-C5-F6 67°; S12-C13-O14-C15 -92°; C13-O14-C15-F16 54° | 2.04 |
| 4 | C1-N2-C4-C5 -48°; N2-C4-C5-F6 -44°; S12-C13-O14-C15 -141°; C13-O14-C15-F16 62°; N2 on C4 equatorial; C5 on C4 axial; S12 on C11 equatorial; C19 on C20 equatorial | 3.71 |